# Calculated proton affinities of CC(=O)c1c[nH]c2cc(-c3ccccc3)ccc12 (gas phase, 298.15 K, ±3 kJ/mol)

ion formed,atom,proton affinity (kJ/mol)
CC(=[OH+])c1c[nH]c2cc(-c3ccccc3)ccc12,O,924